**Proton affinities (computed, isolated molecules, 298.15 K, machine-learned potential, ±0.5 kcal/mol)**

COC(=O)c1c[nH]c2cc(O)ccc12:

ion formed	atom	proton affinity (kcal/mol)
COC(=[OH+])c1c[nH]c2cc(O)ccc12	O	212.5
COC(=O)c1c[nH]c2cc([OH2+])ccc12	O	183.2

C#Cc1cccc(OC(C)=O)c1N(C)C:

ion formed	atom	proton affinity (kcal/mol)
C#Cc1cccc(OC(C)=O)c1[NH+](C)C	N	230.1

NN1CCC(F)C1:

ion formed	atom	proton affinity (kcal/mol)
N[NH+]1CCC(F)C1	N	221.6
[NH3+]N1CCC(F)C1	N	216.8

N#CCC(CO)CC1CCC1:

ion formed	atom	proton affinity (kcal/mol)
[NH+]#CCC(CO)CC1CCC1	N	196.0
N#CCC(C[OH2+])CC1CCC1	O	193.2

CCc1ccc(C(N)=O)cn1:

ion formed	atom	proton affinity (kcal/mol)
CCc1ccc(C(N)=O)c[nH+]1	N	224.5
CCc1ccc(C(N)=[OH+])cn1	O	210.2

CSCNC(=O)CS(C)(=O)=O:

ion formed	atom	proton affinity (kcal/mol)
CSCNC(=[OH+])CS(C)(=O)=O	O	208.9
C[SH+]CNC(=O)CS(C)(=O)=O	S	201.5

CC(C)(C)C1CCCC(N)C1:

ion formed	atom	proton affinity (kcal/mol)
CC(C)(C)C1CCCC([NH3+])C1	N	224.7

c1nnc2c(n1)OCO2:

ion formed	atom	proton affinity (kcal/mol)
c1nc2c(n[nH+]1)OCO2	N	214.7
c1n[nH+]c2c(n1)OCO2	N	207.3
c1nnc2c([nH+]1)OCO2	N	198.1
c1nnc2c(n1)OC[OH+]2	O	156.6
c1nnc2c(n1)[OH+]CO2	O	155.0

O=CN1CC1c1ccc([N+](=O)[O-])cc1:

ion formed	atom	proton affinity (kcal/mol)
O=[N+]([O-])c1ccc(C2CN2C=[OH+])cc1	O	200.7

COc1ccc(CC(O)OC)cc1:

ion formed	atom	proton affinity (kcal/mol)
COc1ccc(CC(O)[OH+]C)cc1	O	203.5
COC(O)Cc1ccc([OH+]C)cc1	O	190.2

CP(C)C1C=CCCC1:

ion formed	atom	proton affinity (kcal/mol)
C[PH+](C)C1C=CCCC1	P	232.9

CC(=O)NCNC(=O)COC(C)=O:

ion formed	atom	proton affinity (kcal/mol)
CC(=O)OCC(=O)NCNC(C)=[OH+]	O	222.0
CC(=O)NCNC(=[OH+])COC(C)=O	O	220.5
CC(=O)NCNC(=O)COC(C)=[OH+]	O	209.4